## Electron affinities of radicals, calculated (isolated molecules, 298.15 K, from a machine-learned potential, ±0.02 eV)

radical: anion | electron affinity (eV)
- CN(C)C1OCCC1[NH]: CN(C)C1OCCC1[NH-] | 1.105
- [C]#CN=CC=COc1ccccc1: [C-]#CN=CC=COc1ccccc1 | 2.761